Calculated conformers (gas phase, atoms numbered as in the SMILES, hydrogens last, ±0.1 kcal/mol):

CC(C)[C@@H](CN)CO:

conformer	shape	relative energy (kcal/mol)
1	C1-C2-C4-C5 178°; C2-C4-C5-N6 61°; C4-C5-N6-H19 169°; C2-C4-C7-O8 -54°; C4-C7-O8-H23 -48°; hydrogen bond O8-H···N6 2.03 Å	0.00
2	C1-C2-C4-C5 68°; C2-C4-C5-N6 -171°; C4-C5-N6-H19 70°; C2-C4-C7-O8 163°; C4-C7-O8-H23 48°; hydrogen bond O8-H···N6 1.98 Å	0.86
3	C1-C2-C4-C5 179°; C2-C4-C5-N6 -177°; C4-C5-N6-H19 70°; C2-C4-C7-O8 170°; C4-C7-O8-H23 48°; hydrogen bond O8-H···N6 1.91 Å	1.60
4	C1-C2-C4-C5 78°; C2-C4-C5-N6 81°; C4-C5-N6-H19 161°; C2-C4-C7-O8 -62°; C4-C7-O8-H23 -56°; hydrogen bond O8-H···N6 1.99 Å	2.58
5	C1-C2-C4-C5 180°; C2-C4-C5-N6 52°; C4-C5-N6-H19 -70°; C2-C4-C7-O8 -58°; C4-C7-O8-H23 179°; hydrogen bond N6-H···O8 2.28 Å	3.56

CCO[C@@H]1CCS[C@@H](C(=O)NC2CCCCC2)C1:

conformer	shape	relative energy (kcal/mol)
1	C1-C2-O3-C4 -178°; C2-O3-C4-C5 -155°; S7-C8-C9-O10 157°; C8-C9-N11-C12 180°; C9-N11-C12-C13 133°; O3 on C4 equatorial; C9 on C8 axial; N11 on C12 equatorial	0.00
2	C1-C2-O3-C4 85°; C2-O3-C4-C5 -154°; S7-C8-C9-O10 159°; C8-C9-N11-C12 -176°; C9-N11-C12-C13 78°; O3 on C4 equatorial; C9 on C8 axial; N11 on C12 equatorial	0.56
3	C1-C2-O3-C4 -62°; C2-O3-C4-C5 -70°; S7-C8-C9-O10 152°; C8-C9-N11-C12 179°; C9-N11-C12-C13 153°; O3 on C4 equatorial; C9 on C8 axial; N11 on C12 equatorial	1.83
4	C1-C2-O3-C4 -168°; C2-O3-C4-C5 74°; S7-C8-C9-O10 161°; C8-C9-N11-C12 -180°; C9-N11-C12-C13 -80°; O3 on C4 equatorial; C9 on C8 axial; N11 on C12 equatorial	2.54
5	C1-C2-O3-C4 82°; C2-O3-C4-C5 -148°; S7-C8-C9-O10 95°; C8-C9-N11-C12 174°; C9-N11-C12-C13 -152°; O3 on C4 equatorial; C9 on C8 axial; N11 on C12 equatorial	3.01

CS(=O)(=O)/C=C/OCS(C)(=O)=O:

conformer	shape	relative energy (kcal/mol)
1	C1-S2-C5-C6 112°; C5-C6-O7-C8 -7°; C6-O7-C8-S9 89°; O7-C8-S9-C10 58°	0.00
2	C1-S2-C5-C6 -104°; C5-C6-O7-C8 -170°; C6-O7-C8-S9 81°; O7-C8-S9-C10 62°	0.34
3	C1-S2-C5-C6 -110°; C5-C6-O7-C8 1°; C6-O7-C8-S9 -175°; O7-C8-S9-C10 -58°	1.29

CS(=O)(=O)/C=C\OCS(C)(=O)=O:

conformer	shape	relative energy (kcal/mol)
1	C1-S2-C5-C6 69°; C5-C6-O7-C8 159°; C6-O7-C8-S9 -73°; O7-C8-S9-C10 -55°	0.00
2	C1-S2-C5-C6 104°; C5-C6-O7-C8 -141°; C6-O7-C8-S9 89°; O7-C8-S9-C10 61°	1.21
3	C1-S2-C5-C6 65°; C5-C6-O7-C8 157°; C6-O7-C8-S9 -162°; O7-C8-S9-C10 63°	2.72
4	C1-S2-C5-C6 65°; C5-C6-O7-C8 173°; C6-O7-C8-S9 82°; O7-C8-S9-C10 60°	3.04

OCc1cccc(/N=C/c2ccccc2)c1F:

conformer	shape	relative energy (kcal/mol)
1	H18-O1-C2-C3 -66°; O1-C2-C3-C4 -113°; C6-C7-N8-C9 -133°; N8-C9-C10-C11 -178°	0.00
2	H18-O1-C2-C3 -67°; O1-C2-C3-C4 -117°; C6-C7-N8-C9 132°; N8-C9-C10-C11 178°	0.03
3	H18-O1-C2-C3 67°; O1-C2-C3-C4 14°; C6-C7-N8-C9 135°; N8-C9-C10-C11 -1°	0.38
4	H18-O1-C2-C3 -67°; O1-C2-C3-C4 -16°; C6-C7-N8-C9 136°; N8-C9-C10-C11 179°	0.43
5	H18-O1-C2-C3 -177°; O1-C2-C3-C4 1°; C6-C7-N8-C9 -133°; N8-C9-C10-C11 -177°	0.65

OCc1cccc(/N=C\c2ccccc2)c1F:

conformer	shape	relative energy (kcal/mol)
1	H18-O1-C2-C3 64°; O1-C2-C3-C4 115°; C6-C7-N8-C9 122°; N8-C9-C10-C11 151°	0.00
2	H18-O1-C2-C3 65°; O1-C2-C3-C4 115°; C6-C7-N8-C9 118°; N8-C9-C10-C11 155°	0.01
3	H18-O1-C2-C3 67°; O1-C2-C3-C4 116°; C6-C7-N8-C9 -70°; N8-C9-C10-C11 -25°	0.47
4	H18-O1-C2-C3 -67°; O1-C2-C3-C4 -17°; C6-C7-N8-C9 119°; N8-C9-C10-C11 155°	0.49
5	H18-O1-C2-C3 177°; O1-C2-C3-C4 -1°; C6-C7-N8-C9 70°; N8-C9-C10-C11 25°	1.42